Calculated geometry and vibrations (isolated molecules, Å, at the energy minimum):

CC(=O)/C=C\C=N\B(O)O, C5H8BNO3:

Frequencies (harmonic, cm-1): 24, 27, 65, 107, 131, 138, 200, 285, 317, 334, 434, 485, 508, 522, 572, 598, 677, 710, 774, 837, 874, 982, 1007, 1022, 1022, 1036, 1044, 1115, 1208, 1244, 1346, 1389, 1395, 1433, 1456, 1475, 1484, 1655, 1710, 1752, 3042, 3111, 3113, 3160, 3169, 3180, 3867, 3888
Zero-point energy: 358 kJ/mol
Entropy at 298.15 K (vibrations below 60 cm^-1 counted as 60): 440.9 J/(mol K)
Rotational constants (GHz): 3.472, 0.491, 0.470

18
CC(=O)/C=C\C=N\B(O)O C5H8BNO3
H -2.0853 -1.4294 -3.3671
O 1.5892 1.3913 -0.0224
N -1.2851 -1.4906 -1.0001
H 0.5180 -0.4687 -0.7816
H 0.0406 -3.9124 -2.6972
O -0.0583 -3.3763 -1.9083
O -1.4689 -2.1618 -3.3490
C 1.0380 1.5992 1.0401
C -0.3211 1.0841 1.3631
C -0.9840 0.1200 0.7014
C -0.5026 -0.6504 -0.4497
B -0.9146 -2.3402 -2.1125
H 1.0845 3.3003 2.3313
H -0.7953 1.5272 2.2305
H 2.6846 2.7164 1.8116
C 1.6898 2.4169 2.1240
H -1.9735 -0.1655 1.0384
H 1.7437 1.8398 3.0474

O=C(Nc1ccccc1)c1cnncn1, C10H8N4O:

Frequencies (harmonic, cm-1): 36, 43, 81, 90, 153, 215, 260, 283, 347, 362, 413, 437, 483, 519, 584, 625, 665, 677, 705, 733, 754, 769, 821, 848, 849, 916, 925, 949, 987, 990, 1001, 1008, 1017, 1050, 1065, 1108, 1130, 1163, 1174, 1200, 1257, 1270, 1317, 1324, 1348, 1362, 1468, 1483, 1535, 1564, 1586, 1607, 1648, 1654, 1753, 3171, 3189, 3199, 3212, 3213, 3228, 3252, 3566
Zero-point energy: 452 kJ/mol
Entropy at 298.15 K (vibrations below 60 cm^-1 counted as 60): 452.3 J/(mol K)
Rotational constants (GHz): 2.125, 0.280, 0.247

23
O=C(Nc1ccccc1)c1cnncn1 C10H8N4O
N -4.9554 -0.7491 0.0932
N -2.8193 0.2962 -0.0469
H -0.7606 0.9439 -0.1193
C -0.7704 -1.0293 0.1469
O -0.2569 -2.1235 0.2960
C 1.2419 0.4132 -0.0469
H -4.6510 1.2529 -0.1871
N -0.1392 0.1553 -0.0088
N -4.3961 -1.9489 0.2604
C 2.9750 2.0751 -0.2770
C -3.0718 -2.0300 0.2751
C -4.1572 0.3016 -0.0521
C 3.9448 1.0849 -0.1534
H -2.6330 -3.0067 0.4104
H 1.9035 -1.6098 0.2179
H 3.2634 3.1071 -0.4149
H 4.2974 -1.0114 0.1214
C -2.2719 -0.8962 0.1216
H 4.9932 1.3413 -0.1957
H 0.8751 2.5121 -0.3210
C 3.5517 -0.2353 0.0244
C 1.6305 1.7425 -0.2244
C 2.2063 -0.5859 0.0803

NCC(O)(O)O, C2H7NO3:

Frequencies (harmonic, cm-1): 138, 241, 256, 298, 314, 399, 447, 533, 538, 621, 644, 824, 880, 960, 1058, 1074, 1102, 1138, 1221, 1304, 1338, 1390, 1401, 1496, 1506, 1654, 3053, 3122, 3522, 3611, 3698, 3820, 3844
Zero-point energy: 284 kJ/mol
Entropy at 298.15 K (vibrations below 60 cm^-1 counted as 60): 333.1 J/(mol K)
Rotational constants (GHz): 5.322, 2.862, 2.812

13
NCC(O)(O)O C2H7NO3
H 1.6327 1.9652 -0.0848
N 1.0531 1.2640 0.3520
O -1.2831 -0.1733 1.0383
H 0.6818 0.3813 -1.4997
H -0.7027 1.3151 -0.9061
H 1.2529 -0.8083 0.8090
H -1.6250 -0.9679 1.4586
O 0.5783 -1.4162 0.4717
H -0.6101 -2.0172 -1.2382
C -0.4462 -0.5915 0.0106
C 0.1275 0.6722 -0.6100
O -1.1954 -1.3365 -0.8977
H 0.5362 1.7131 1.0961

O=C(O)COC(=O)NC[N+](=O)[O-], C4H6N2O6:

Frequencies (harmonic, cm-1): 32, 40, 51, 61, 77, 110, 243, 278, 331, 351, 359, 481, 500, 512, 567, 593, 640, 671, 712, 727, 790, 881, 895, 915, 1052, 1096, 1123, 1171, 1238, 1272, 1306, 1312, 1339, 1364, 1410, 1443, 1466, 1471, 1560, 1634, 1820, 1848, 3096, 3127, 3157, 3198, 3650, 3776
Zero-point energy: 333 kJ/mol
Entropy at 298.15 K (vibrations below 60 cm^-1 counted as 60): 458.9 J/(mol K)
Rotational constants (GHz): 2.920, 0.399, 0.391

18
O=C(O)COC(=O)NC[N+](=O)[O-] C4H6N2O6
C -0.1348 0.0895 -0.0355
O 0.8351 0.1756 -0.7420
O 1.8181 -0.6004 2.1763
C 1.7189 -1.6068 1.5357
N -1.6932 1.8455 -2.0990
O -1.6527 2.7487 -2.9144
O 2.6588 -2.5653 1.4737
C -1.0609 2.1672 -0.7451
H -1.9285 0.8048 0.5816
H -0.0473 2.4703 -0.9812
O -0.4575 -0.9847 0.7106
H -1.6359 3.0040 -0.3646
O -2.1910 0.7480 -2.2601
N -1.0685 1.0752 0.1384
H 3.3969 -2.2687 2.0208
H 0.0603 -2.8845 1.1247
C 0.5250 -2.0010 0.6964
H 0.8571 -2.2175 -0.3164

O=C(O)N(CF)CCl, C3H5ClFNO2:

Frequencies (harmonic, cm-1): 54, 67, 96, 113, 290, 316, 404, 490, 542, 574, 647, 723, 787, 836, 962, 1031, 1054, 1160, 1195, 1273, 1334, 1352, 1367, 1441, 1486, 1491, 1536, 1816, 3099, 3126, 3197, 3211, 3811
Zero-point energy: 245 kJ/mol
Entropy at 298.15 K (vibrations below 60 cm^-1 counted as 60): 387.3 J/(mol K)
Rotational constants (GHz): 2.001, 1.314, 0.894

13
O=C(O)N(CF)CCl C3H5ClFNO2
N -0.0039 0.0693 -0.0625
O 0.7200 -1.7573 -1.2245
Cl -2.0951 0.7080 -1.6127
H -1.1537 1.2963 1.1181
H 1.1653 -2.6037 0.8325
H 0.1749 0.3096 -2.0974
H -0.2767 -0.0081 1.9830
C -0.2350 0.7176 1.1817
C 0.5236 -1.1936 -0.1787
H -0.0785 1.8181 -1.1626
F 0.7904 1.6078 1.4591
C -0.3320 0.7688 -1.2598
O 0.8007 -1.7329 1.0238

NC(=O)c1cc(O)on1, C4H4N2O3:

Frequencies (harmonic, cm-1): 58, 144, 172, 247, 295, 341, 368, 410, 532, 560, 640, 650, 694, 742, 780, 812, 949, 1002, 1018, 1102, 1127, 1205, 1326, 1396, 1515, 1530, 1627, 1695, 1775, 3312, 3602, 3745, 3819
Zero-point energy: 234 kJ/mol
Entropy at 298.15 K (vibrations below 60 cm^-1 counted as 60): 370.7 J/(mol K)
Rotational constants (GHz): 4.725, 1.056, 0.863

13
NC(=O)c1cc(O)on1 C4H4N2O3
C -0.0176 0.2183 -0.1072
N -0.6390 -0.8105 -0.6310
H 1.2920 0.5447 1.6849
C 0.4564 -1.4282 1.1964
C 0.7047 -0.1031 1.0653
O 0.4703 2.5183 -0.2677
C -0.1107 1.5646 -0.7462
O 0.8543 -2.3109 2.1063
H -1.3165 0.7751 -2.2031
H 0.4789 -3.1707 1.8919
N -0.8729 1.6068 -1.8591
H -0.9673 2.4787 -2.3445
O -0.3326 -1.8832 0.2139